Calculated enthalpies of homolysis (isolated molecules, 298.15 K, some bonds left out, ±0.02 eV):

CP(C)C1CCC1CN

bond  radicals formed                          enthalpy of homolysis (eV)
C-P   C[P]C + NCC1[CH]CC1                      3.196
C-P   methyl radical, [CH3] + C[P]C1CCC1CN     3.214
C-C   CP(C)C1[CH]CC1 + [CH2]N                  3.564
C-N   [CH2]C1CCC1P(C)C + amino radical, [NH2]  3.664
C-H   CP(C)C1CCC1[CH]N + hydrogen atom, [H]    3.955
C-H   CP(C)[C]1CCC1CN + hydrogen atom, [H]     4.077
C-H   [CH2]P(C)C1CCC1CN + hydrogen atom, [H]   4.218
C-H   CP(C)C1CC[C]1CN + hydrogen atom, [H]     4.253
C-H   CP(C)C1[CH]CC1CN + hydrogen atom, [H]    4.277
N-H   CP(C)C1CCC1C[NH] + hydrogen atom, [H]    4.320
C-H   CP(C)C1C[CH]C1CN + hydrogen atom, [H]    4.333

CN1CC1

bond  radicals formed                  enthalpy of homolysis (eV)
C-N   methyl radical, [CH3] + C1C[N]1  3.372
C-H   [CH2]N1CC1 + hydrogen atom, [H]  4.162
C-H   CN1[CH]C1 + hydrogen atom, [H]   4.530

CC(C#N)CS(C)(=O)=O

bond  radicals formed                              enthalpy of homolysis (eV)
C-S   [CH2]C(C)C#N + C[S](=O)=O                    3.114
C-S   CC(C#N)C[S](=O)=O + methyl radical, [CH3]    3.178
C-C   methyl radical, [CH3] + CS(=O)(=O)C[CH]C#N   3.550
C-C   C[CH]C#N + [CH2]S(C)(=O)=O                   3.590
C-H   C[C](C#N)CS(C)(=O)=O + hydrogen atom, [H]    3.833
C-H   CC(C#N)[CH]S(C)(=O)=O + hydrogen atom, [H]   4.425
C-H   [CH2]C(C#N)CS(C)(=O)=O + hydrogen atom, [H]  4.484
C-H   [CH2]S(=O)(=O)CC(C)C#N + hydrogen atom, [H]  4.540
C-C   C[CH]CS(C)(=O)=O + [C]#N                     5.020

CC(=S)OCC1CC1

bond  radicals formed                         enthalpy of homolysis (eV)
C-O   CC([O])=S + [CH2]C1CC1                  2.700
C-C   methyl radical, [CH3] + S=[C]OCC1CC1    3.897
C-H   [CH2]C(=S)OCC1CC1 + hydrogen atom, [H]  3.974
C-O   C[C]=S + [O]CC1CC1                      4.133
C-H   CC(=S)O[CH]C1CC1 + hydrogen atom, [H]   4.161
C-C   [CH2]OC(C)=S + [CH]1CC1                 4.290
C-H   CC(=S)OC[C]1CC1 + hydrogen atom, [H]    4.671
C-H   CC(=S)OCC1[CH]C1 + hydrogen atom, [H]   4.733

O=C(CC1CCC1)OO

bond  radicals formed                           enthalpy of homolysis (eV)
O-O   [O]C(=O)CC1CCC1 + hydroxyl radical, [OH]  1.998
C-O   O=[C]CC1CCC1 + [O]O                       3.588
C-C   [CH2]C(=O)OO + [CH]1CCC1                  3.797
C-H   O=C([CH]C1CCC1)OO + hydrogen atom, [H]    4.044
O-H   [O]OC(=O)CC1CCC1 + hydrogen atom, [H]     4.184
C-H   O=C(C[C]1CCC1)OO + hydrogen atom, [H]     4.282
C-H   O=C(CC1C[CH]C1)OO + hydrogen atom, [H]    4.348
C-H   O=C(CC1[CH]CC1)OO + hydrogen atom, [H]    4.359

Cc1ccnc(Br)c1

bond  radicals formed                         enthalpy of homolysis (eV)
C-Br  Cc1c[c]ncc1 + bromine atom, [Br]        3.372
C-H   [CH2]c1ccnc(Br)c1 + hydrogen atom, [H]  3.949
C-C   methyl radical, [CH3] + Brc1c[c]ccn1    4.511
C-H   Cc1c[c]nc(Br)c1 + hydrogen atom, [H]    4.697
C-H   Cc1[c]cnc(Br)c1 + hydrogen atom, [H]    4.945
C-H   Cc1[c]c(Br)ncc1 + hydrogen atom, [H]    4.953